## Proton affinities, computed (isolated molecules, 298.15 K, machine-learned potential, ±1.8 kJ/mol)

### CC(Cl)CCS(C)(=O)=O

ion formed	atom	proton affinity (kJ/mol)
CC(Cl)CCS(C)(=O)=[OH+]	O	832

### CC(F)CCC#N

ion formed	atom	proton affinity (kJ/mol)
CC(F)CCC#[NH+]	N	807

### CC(F)CCC=O

ion formed	atom	proton affinity (kJ/mol)
CC(F)CCC=[OH+]	O	825

### CC(F)CCCN

ion formed	atom	proton affinity (kJ/mol)
CC(F)CCC[NH3+]	N	952